# Electron affinities of radicals, calculated (isolated molecules, 298.15 K, machine-learned potential, ±0.017 eV)

radical	anion	electron affinity (eV)
[C]#CC[N+]#[C-]	[C-]#CC[N+]#[C-]	3.531